# Conformers, calculated (isolated molecules, atoms numbered as in the SMILES, hydrogens last, ±0.1 kcal/mol)

## COC(=O)[C@H]1O[C@H]1c1ccc(C#N)cc1

| conformer | shape | relative energy (kcal/mol) |
| --- | --- | --- |
| 1 | C1-O2-C3-O4 2°; O2-C3-C5-O6 -3°; O6-C7-C8-C9 -5° | 0.00 |
| 2 | C1-O2-C3-O4 -174°; O2-C3-C5-O6 -168°; O6-C7-C8-C9 10° | 7.47 |
| 3 | C1-O2-C3-O4 -170°; O2-C3-C5-O6 41°; O6-C7-C8-C9 10° | 8.16 |

## COC(=O)[C@H]1O[C@@H]1c1ccc(C#N)cc1

| conformer | shape | relative energy (kcal/mol) |
| --- | --- | --- |
| 1 | C1-O2-C3-O4 -1°; O2-C3-C5-O6 149°; O6-C7-C8-C9 165° | 0.00 |
| 2 | C1-O2-C3-O4 -1°; O2-C3-C5-O6 -26°; O6-C7-C8-C9 164° | 0.34 |
| 3 | C1-O2-C3-O4 -1°; O2-C3-C5-O6 -31°; O6-C7-C8-C9 -21° | 0.35 |
| 4 | C1-O2-C3-O4 176°; O2-C3-C5-O6 78°; O6-C7-C8-C9 -14° | 8.79 |